**Conformers (computed, isolated molecules, atoms numbered as in the SMILES, hydrogens last, machine-learned potential, ±0.004 eV)**

**C#CN1CNC[C@@H]2[C@@H]1[C@@H](CO)C[C@@H]2NN**

| conformer | shape | relative energy (eV) |
| --- | --- | --- |
| 1 | C8-C9-C10-O11 52°; C9-C10-O11-H27 -71°; C12-C13-N14-N15 161°; C13-N14-N15-H32 88°; hydrogen bond O11-H···N3 2.29 Å | 0.000 |
| 2 | C8-C9-C10-O11 52°; C9-C10-O11-H27 -71°; C12-C13-N14-N15 68°; C13-N14-N15-H32 86°; hydrogen bond O11-H···N3 2.30 Å | 0.046 |
| 3 | C8-C9-C10-O11 -68°; C9-C10-O11-H27 59°; C12-C13-N14-N15 63°; C13-N14-N15-H32 86°; hydrogen bond O11-H···N3 2.23 Å | 0.127 |
| 4 | C8-C9-C10-O11 -67°; C9-C10-O11-H27 60°; C12-C13-N14-N15 72°; C13-N14-N15-H32 30°; hydrogen bond O11-H···N3 2.22 Å | 0.202 |
| 5 | C8-C9-C10-O11 -75°; C9-C10-O11-H27 64°; C12-C13-N14-N15 68°; C13-N14-N15-H32 85°; hydrogen bond O11-H···N3 2.21 Å | 0.249 |

**C#CN1CNC[C@@H]2[C@@H]1[C@@H](CO)C[C@H]2NN**

| conformer | shape | relative energy (eV) |
| --- | --- | --- |
| 1 | C8-C9-C10-O11 52°; C9-C10-O11-H27 -71°; C12-C13-N14-N15 -64°; C13-N14-N15-H32 85° | 0.000 |
| 2 | C8-C9-C10-O11 55°; C9-C10-O11-H27 -73°; C12-C13-N14-N15 -64°; C13-N14-N15-H32 86°; hydrogen bond O11-H···N3 2.23 Å | 0.064 |
| 3 | C8-C9-C10-O11 75°; C9-C10-O11-H27 -167°; C12-C13-N14-N15 -64°; C13-N14-N15-H32 86° | 0.085 |
| 4 | C8-C9-C10-O11 -75°; C9-C10-O11-H27 63°; C12-C13-N14-N15 -169°; C13-N14-N15-H32 -155°; hydrogen bond O11-H···N3 2.19 Å | 0.091 |
| 5 | C8-C9-C10-O11 -75°; C9-C10-O11-H27 63°; C12-C13-N14-N15 -59°; C13-N14-N15-H32 -85°; hydrogen bond O11-H···N3 2.20 Å | 0.113 |

**C#CN1CNC[C@@H]2[C@@H]1[C@H](CO)C[C@@H]2NN**

| conformer | shape | relative energy (eV) |
| --- | --- | --- |
| 1 | C8-C9-C10-O11 65°; C9-C10-O11-H27 -43°; C12-C13-N14-N15 72°; C13-N14-N15-H32 -89°; hydrogen bond O11-H···N3 2.30 Å | 0.000 |
| 2 | C8-C9-C10-O11 -63°; C9-C10-O11-H27 174°; C12-C13-N14-N15 65°; C13-N14-N15-H32 151° | 0.003 |
| 3 | C8-C9-C10-O11 -62°; C9-C10-O11-H27 177°; C12-C13-N14-N15 72°; C13-N14-N15-H32 -35° | 0.023 |
| 4 | C8-C9-C10-O11 -72°; C9-C10-O11-H27 36°; C12-C13-N14-N15 165°; C13-N14-N15-H32 -29° | 0.039 |
| 5 | C8-C9-C10-O11 64°; C9-C10-O11-H27 -40°; C12-C13-N14-N15 67°; C13-N14-N15-H32 -87°; hydrogen bond O11-H···N3 2.28 Å | 0.083 |

**C#CN1CO[C@@]2([C@@H](O)C3CCCC3)CNCCCO[C@@H]12**

| conformer | shape | relative energy (eV) |
| --- | --- | --- |
| 1 | O5-C6-C7-O8 -54°; C6-C7-O8-H25 -23°; C6-C7-C9-C10 179°; hydrogen bond O8-H···N3 2.01 Å | 0.000 |
| 2 | O5-C6-C7-O8 -74°; C6-C7-O8-H25 42°; C6-C7-C9-C10 -167° | 0.017 |
| 3 | O5-C6-C7-O8 -175°; C6-C7-O8-H25 -41°; C6-C7-C9-C10 68°; hydrogen bond O8-H···N15 1.86 Å | 0.045 |
| 4 | O5-C6-C7-O8 -163°; C6-C7-O8-H25 -46°; C6-C7-C9-C10 75°; hydrogen bond O8-H···N15 2.03 Å | 0.073 |
| 5 | O5-C6-C7-O8 -51°; C6-C7-O8-H25 49°; C6-C7-C9-C10 175°; hydrogen bond O8-H···O5 2.19 Å | 0.081 |

**C#CN1CO[C@@]2([C@@H](O)C3CCCC3)CNCCCO[C@H]12**

| conformer | shape | relative energy (eV) |
| --- | --- | --- |
| 1 | O5-C6-C7-O8 -79°; C6-C7-O8-H25 -61°; C6-C7-C9-C10 178°; hydrogen bond O8-H···O19 1.98 Å | 0.000 |
| 2 | O5-C6-C7-O8 -81°; C6-C7-O8-H25 -59°; C6-C7-C9-C10 177°; hydrogen bond O8-H···O19 2.00 Å | 0.009 |
| 3 | O5-C6-C7-O8 -63°; C6-C7-O8-H25 -71°; C6-C7-C9-C10 -70° | 0.054 |
| 4 | O5-C6-C7-O8 -81°; C6-C7-O8-H25 -61°; C6-C7-C9-C10 60°; hydrogen bond O8-H···O19 1.99 Å | 0.060 |
| 5 | O5-C6-C7-O8 -80°; C6-C7-O8-H25 -62°; C6-C7-C9-C10 179°; hydrogen bond O8-H···O19 2.00 Å | 0.081 |

**C#CN1CO[C@@]2([C@H](O)C3CCCC3)CNCCCO[C@H]12**

| conformer | shape | relative energy (eV) |
| --- | --- | --- |
| 1 | O5-C6-C7-O8 -174°; C6-C7-O8-H25 56°; C6-C7-C9-C10 178°; hydrogen bond O8-H···O19 1.94 Å | 0.000 |
| 2 | O5-C6-C7-O8 180°; C6-C7-O8-H25 63°; C6-C7-C9-C10 76°; hydrogen bond O8-H···O19 2.02 Å | 0.015 |
| 3 | O5-C6-C7-O8 167°; C6-C7-O8-H25 -32°; C6-C7-C9-C10 72°; hydrogen bond O8-H···N15 1.84 Å | 0.055 |
| 4 | O5-C6-C7-O8 -177°; C6-C7-O8-H25 59°; C6-C7-C9-C10 -142°; hydrogen bond O8-H···O19 1.98 Å | 0.091 |
| 5 | O5-C6-C7-O8 59°; C6-C7-O8-H25 -57°; C6-C7-C9-C10 71° | 0.133 |